Conformers of ONCN(O)C1CC1, computed (isolated molecules, atoms numbered as in the SMILES, hydrogens last, ±0.1 kcal/mol):

{"conformer": "1", "shape": "H9-O1-N2-C3 -43°; O1-N2-C3-N4 56°; N2-C3-N4-O5 74°; C3-N4-O5-H13 -142°; C3-N4-C6-C7 89°", "energy_above_the_lowest_kcal_per_mol": 0.00}
{"conformer": "2", "shape": "H9-O1-N2-C3 -124°; O1-N2-C3-N4 -173°; N2-C3-N4-O5 58°; C3-N4-O5-H13 124°; C3-N4-C6-C7 -156°", "energy_above_the_lowest_kcal_per_mol": 1.73}
{"conformer": "3", "shape": "H9-O1-N2-C3 128°; O1-N2-C3-N4 -96°; N2-C3-N4-O5 -57°; C3-N4-O5-H13 51°; C3-N4-C6-C7 87°", "energy_above_the_lowest_kcal_per_mol": 1.86}
{"conformer": "4", "shape": "H9-O1-N2-C3 124°; O1-N2-C3-N4 170°; N2-C3-N4-O5 -72°; C3-N4-O5-H13 135°; C3-N4-C6-C7 -157°", "energy_above_the_lowest_kcal_per_mol": 2.32}
{"conformer": "5", "shape": "H9-O1-N2-C3 127°; O1-N2-C3-N4 59°; N2-C3-N4-O5 67°; C3-N4-O5-H13 -126°; C3-N4-C6-C7 -152°", "energy_above_the_lowest_kcal_per_mol": 2.86}

18
ONCN(O)C1CC1 conformer 1, 0.00 kcal/mol
O 1.263 -1.683 -1.953
N 0.677 -2.383 -0.858
C 0.470 -1.459 0.222
N -0.338 -0.306 -0.182
O -1.682 -0.826 -0.277
C -0.335 0.715 0.825
C 0.765 1.726 0.724
C -0.650 2.108 0.381
H 0.776 -0.846 -1.995
H -0.233 -2.697 -1.183
H 1.434 -1.070 0.543
H -0.012 -2.000 1.041
H -2.041 -0.373 -1.044
H -0.668 0.407 1.811
H 1.456 1.607 -0.096
H 1.191 2.097 1.642
H -1.192 2.742 1.064
H -0.882 2.242 -0.665

18
ONCN(O)C1CC1 conformer 2, 1.73 kcal/mol
O -2.897 1.352 -0.950
N -1.954 0.351 -0.526
C -0.638 0.861 -0.911
N 0.400 -0.124 -0.700
O 0.015 -1.278 -1.482
C 0.508 -0.546 0.668
C 1.834 -1.089 1.088
C 1.413 0.290 1.520
H -3.359 1.560 -0.136
H -2.152 -0.434 -1.138
H -0.407 1.720 -0.284
H -0.619 1.164 -1.959
H 0.777 -1.413 -2.049
H -0.384 -0.957 1.122
H 2.595 -1.150 0.326
H 1.844 -1.878 1.823
H 1.898 1.124 1.038
H 1.128 0.446 2.549

18
ONCN(O)C1CC1 conformer 3, 1.86 kcal/mol
O -0.969 2.140 -0.847
N -1.156 0.917 -1.575
C -1.417 -0.158 -0.620
N -0.234 -0.910 -0.271
O 0.325 -1.419 -1.479
C 0.763 -0.153 0.426
C 0.612 -0.099 1.915
C 1.697 -0.935 1.289
H -0.139 2.476 -1.188
H -1.999 1.080 -2.111
H -1.854 0.235 0.298
H -2.105 -0.852 -1.101
H 0.390 -0.646 -2.061
H 1.159 0.725 -0.076
H -0.234 -0.622 2.332
H 0.887 0.817 2.414
H 1.558 -2.005 1.285
H 2.716 -0.591 1.369

18
ONCN(O)C1CC1 conformer 4, 2.32 kcal/mol
O -2.954 1.558 -1.106
N -1.517 1.569 -1.012
C -1.163 0.333 -0.329
N 0.273 0.162 -0.401
O 0.535 -0.175 -1.785
C 0.693 -0.958 0.391
C 2.117 -0.963 0.842
C 1.016 -0.655 1.821
H -3.193 2.384 -0.682
H -1.221 1.456 -1.976
H -1.688 -0.528 -0.766
H -1.429 0.423 0.722
H 1.292 0.377 -1.996
H 0.226 -1.910 0.155
H 2.727 -0.135 0.515
H 2.618 -1.915 0.915
H 0.907 0.373 2.133
H 0.762 -1.398 2.560